## Bond dissociation enthalpies (computed, gas phase, 298.15 K, from a machine-learned potential, ±0.4 kcal/mol)

### CC(S)CCBr

bond: radicals formed, bond dissociation enthalpy (kcal/mol)
C-H: [CH2]C(S)CCBr + hydrogen atom ([H]), 100.8
C-H: CC(S)C[CH]Br + hydrogen atom ([H]), 99.2
C-H: CC(S)[CH]CBr + hydrogen atom ([H]), 96.0
C-H: C[C](S)CCBr + hydrogen atom ([H]), 93.4
C-C: [CH2]C(C)S + [CH2]Br, 89.5
S-H: CC([S])CCBr + hydrogen atom ([H]), 87.6
C-C: methyl radical ([CH3]) + S[CH]CCBr, 84.7
C-C: C[CH]S + [CH2]CBr, 82.0
C-S: C[CH]CCBr + sulfanyl radical ([SH]), 74.7
C-Br: [CH2]CC(C)S + bromine atom ([Br]), 71.9

### CC(S)CCC(=O)O

O-H: CC(S)CCC([O])=O + hydrogen atom ([H]), 110.1
C-O: CC(S)CC[C]=O + hydroxyl radical ([OH]), 109.8
C-H: [CH2]C(S)CCC(=O)O + hydrogen atom ([H]), 102.5
C-H: CC(S)[CH]CC(=O)O + hydrogen atom ([H]), 99.1
C-H: CC(S)C[CH]C(=O)O + hydrogen atom ([H]), 94.8
C-H: C[C](S)CCC(=O)O + hydrogen atom ([H]), 94.0
C-C: [CH2]CC(C)S + O=[C]O, 94.0
S-H: CC([S])CCC(=O)O + hydrogen atom ([H]), 87.6
C-C: [CH2]C(C)S + [CH2]C(=O)O, 86.0
C-C: C[CH]S + [CH2]CC(=O)O, 84.3
C-C: methyl radical ([CH3]) + O=C(O)CC[CH]S, 84.2
C-S: C[CH]CCC(=O)O + sulfanyl radical ([SH]), 74.8

### CC(S)CCC(F)(F)F

C-F: CC(S)CC[C](F)F + fluorine atom ([F]), 127.9
C-H: CC(S)C[CH]C(F)(F)F + hydrogen atom ([H]), 102.2
C-C: [CH2]CC(C)S + F[C](F)F, 101.7
C-H: [CH2]C(S)CCC(F)(F)F + hydrogen atom ([H]), 100.9
C-H: CC(S)[CH]CC(F)(F)F + hydrogen atom ([H]), 98.7
C-H: C[C](S)CCC(F)(F)F + hydrogen atom ([H]), 93.3
C-C: [CH2]C(C)S + [CH2]C(F)(F)F, 92.2
S-H: CC([S])CCC(F)(F)F + hydrogen atom ([H]), 87.8
C-C: methyl radical ([CH3]) + FC(F)(F)CC[CH]S, 84.3
C-C: C[CH]S + [CH2]CC(F)(F)F, 84.3
C-S: C[CH]CCC(F)(F)F + sulfanyl radical ([SH]), 74.0

### CC(S)CCC(N)=O

N-H: CC(S)CCC([NH])=O + hydrogen atom ([H]), 112.8
C-H: [CH2]C(S)CCC(N)=O + hydrogen atom ([H]), 101.2
C-N: CC(S)CC[C]=O + amino radical ([NH2]), 99.1
C-H: CC(S)[CH]CC(N)=O + hydrogen atom ([H]), 97.9
C-H: CC(S)C[CH]C(N)=O + hydrogen atom ([H]), 94.8
C-H: C[C](S)CCC(N)=O + hydrogen atom ([H]), 93.7
C-C: [CH2]CC(C)S + N[C]=O, 88.5
S-H: CC([S])CCC(N)=O + hydrogen atom ([H]), 87.5
C-C: [CH2]C(C)S + [CH2]C(N)=O, 86.6
C-C: C[CH]S + [CH2]CC(N)=O, 84.7
C-C: methyl radical ([CH3]) + NC(=O)CC[CH]S, 83.7
C-S: C[CH]CCC(N)=O + sulfanyl radical ([SH]), 75.5

### CC(S)CCC1CC1

C-H: CC(S)CCC1[CH]C1 + hydrogen atom ([H]), 108.7
C-H: CC(S)CC[C]1CC1 + hydrogen atom ([H]), 105.8
C-H: [CH2]C(S)CCC1CC1 + hydrogen atom ([H]), 100.8
C-C: [CH2]CC(C)S + [CH]1CC1, 98.4
C-H: CC(S)[CH]CC1CC1 + hydrogen atom ([H]), 98.0
C-H: CC(S)C[CH]C1CC1 + hydrogen atom ([H]), 96.7
C-H: C[C](S)CCC1CC1 + hydrogen atom ([H]), 92.9
S-H: CC([S])CCC1CC1 + hydrogen atom ([H]), 87.4
C-C: [CH2]C(C)S + [CH2]C1CC1, 85.6
C-C: methyl radical ([CH3]) + S[CH]CCC1CC1, 83.8
C-C: C[CH]S + [CH2]CC1CC1, 83.4
C-S: C[CH]CCC1CC1 + sulfanyl radical ([SH]), 74.1

### CC(S)CCCO

O-H: CC(S)CCC[O] + hydrogen atom ([H]), 104.7
C-H: [CH2]C(S)CCCO + hydrogen atom ([H]), 101.2
C-H: CC(S)C[CH]CO + hydrogen atom ([H]), 99.2
C-H: CC(S)[CH]CCO + hydrogen atom ([H]), 97.6
C-H: CC(S)CC[CH]O + hydrogen atom ([H]), 94.7
C-O: [CH2]CCC(C)S + hydroxyl radical ([OH]), 93.9
C-H: C[C](S)CCCO + hydrogen atom ([H]), 91.9
C-C: [CH2]C(C)S + [CH2]CO, 88.4
S-H: CC([S])CCCO + hydrogen atom ([H]), 87.3
C-C: [CH2]CC(C)S + [CH2]O, 86.3
C-C: methyl radical ([CH3]) + OCCC[CH]S, 83.4
C-C: C[CH]S + [CH2]CCO, 83.3
C-S: C[CH]CCCO + sulfanyl radical ([SH]), 74.0

### CC(S)CCCl

C-H: [CH2]C(S)CCCl + hydrogen atom ([H]), 100.8
C-H: CC(S)C[CH]Cl + hydrogen atom ([H]), 98.0
C-H: CC(S)[CH]CCl + hydrogen atom ([H]), 97.9
C-H: C[C](S)CCCl + hydrogen atom ([H]), 93.5
C-C: [CH2]C(C)S + [CH2]Cl, 88.3
S-H: CC([S])CCCl + hydrogen atom ([H]), 87.6
C-Cl: [CH2]CC(C)S + chlorine atom ([Cl]), 85.5
C-C: methyl radical ([CH3]) + S[CH]CCCl, 84.7
C-C: C[CH]S + [CH2]CCl, 83.7
C-S: C[CH]CCCl + sulfanyl radical ([SH]), 74.7

### CC(S)CCS

C-H: [CH2]C(S)CCS + hydrogen atom ([H]), 100.8
C-H: CC(S)[CH]CS + hydrogen atom ([H]), 97.3
C-H: CC(S)C[CH]S + hydrogen atom ([H]), 94.7
C-H: C[C](S)CCS + hydrogen atom ([H]), 93.4
S-H: CC([S])CCS + hydrogen atom ([H]), 87.6
S-H: CC(S)CC[S] + hydrogen atom ([H]), 86.8
C-C: methyl radical ([CH3]) + S[CH]CCS, 84.0
C-C: C[CH]S + [CH2]CS, 83.1
C-C: [CH2]C(C)S + [CH2]S, 83.0
C-S: [CH2]CC(C)S + sulfanyl radical ([SH]), 75.3
C-S: C[CH]CCS + sulfanyl radical ([SH]), 74.6